## Calculated geometry and vibrations (gas phase, Å, at the energy minimum)

### N[C@](O)(CC=O)C1CCC1, C7H13NO2

Frequencies (harmonic, cm-1): 68, 108, 114, 146, 204, 226, 283, 305, 335, 351, 422, 494, 548, 575, 607, 690, 739, 791, 825, 862, 894, 911, 942, 946, 970, 992, 1036, 1054, 1064, 1116, 1160, 1178, 1206, 1244, 1259, 1264, 1266, 1282, 1294, 1341, 1348, 1404, 1422, 1429, 1449, 1480, 1491, 1518, 1669, 1768, 2946, 3019, 3058, 3061, 3067, 3074, 3088, 3117, 3126, 3139, 3493, 3576, 3730
Zero-point energy: 524 kJ/mol
Entropy at 298.15 K (vibrations below 60 cm^-1 counted as 60): 413.2 J/(mol K)
Rotational constants (GHz): 1.854, 1.153, 0.867

23
N[C@](O)(CC=O)C1CCC1 C7H13NO2
N -1.42 0.58 1.65
C -0.18 0.37 0.94
O 0.59 -0.61 1.63
C 0.56 1.71 0.93
C 1.98 1.69 0.45
O 2.68 0.71 0.34
C -0.54 -0.08 -0.47
C 0.52 -0.67 -1.42
C -0.56 -1.64 -1.94
C -1.34 -1.39 -0.63
H -1.98 -0.26 1.60
H -1.22 0.73 2.63
H 1.48 -0.58 1.26
H 0.00 2.45 0.35
H 0.60 2.10 1.96
H 2.41 2.68 0.20
H -1.07 0.73 -0.97
H 1.29 -1.21 -0.87
H 1.01 -0.00 -2.13
H -1.09 -1.22 -2.80
H -0.26 -2.66 -2.17
H -1.04 -2.11 0.14
H -2.42 -1.33 -0.68

### CN(C)c1cc2ccc(-c3ccccc3)cc2o1, C16H15NO

Frequencies (harmonic, cm-1): 43, 50, 80, 81, 105, 167, 185, 222, 229, 241, 259, 297, 349, 368, 383, 413, 429, 454, 518, 530, 571, 624, 625, 648, 662, 692, 710, 738, 742, 763, 775, 836, 838, 859, 886, 922, 933, 936, 963, 989, 1003, 1008, 1016, 1035, 1057, 1085, 1101, 1129, 1144, 1161, 1172, 1179, 1197, 1202, 1227, 1258, 1284, 1296, 1322, 1332, 1354, 1387, 1401, 1447, 1460, 1472, 1486, 1496, 1505, 1510, 1513, 1524, 1546, 1616, 1632, 1650, 1655, 1670, 2985, 2993, 3096, 3108, 3142, 3166, 3176, 3179, 3182, 3190, 3196, 3199, 3204, 3208, 3274
Zero-point energy: 711 kJ/mol
Entropy at 298.15 K (vibrations below 60 cm^-1 counted as 60): 512.0 J/(mol K)
Rotational constants (GHz): 1.417, 0.177, 0.161

33
CN(C)c1cc2ccc(-c3ccccc3)cc2o1 C16H15NO
C 1.23 -3.53 -2.90
N -0.06 -3.57 -2.23
C -1.12 -4.19 -3.01
C -0.45 -2.41 -1.59
C -1.67 -1.82 -1.44
C -1.43 -0.68 -0.59
C -2.21 0.35 -0.05
C -1.59 1.31 0.73
C -0.21 1.28 1.00
C 0.42 2.34 1.82
C -0.00 3.67 1.73
C 0.60 4.66 2.50
C 1.63 4.34 3.37
C 2.06 3.02 3.48
C 1.46 2.03 2.71
C 0.58 0.26 0.46
C -0.07 -0.69 -0.31
O 0.54 -1.75 -0.93
H 1.50 -4.55 -3.18
H 1.20 -2.91 -3.80
H 1.98 -3.14 -2.22
H -1.98 -4.38 -2.37
H -0.75 -5.13 -3.40
H -1.44 -3.56 -3.85
H -2.59 -2.13 -1.89
H -3.27 0.39 -0.23
H -2.18 2.10 1.17
H -0.79 3.93 1.04
H 0.26 5.68 2.41
H 2.10 5.11 3.97
H 2.86 2.76 4.16
H 1.78 1.00 2.81
H 1.65 0.22 0.62

### CC(C)[C@H]1CN(Br)CCO1, C7H14BrNO

Frequencies (harmonic, cm-1): 53, 105, 144, 156, 214, 220, 250, 279, 285, 326, 337, 422, 437, 507, 557, 599, 697, 834, 872, 913, 930, 935, 975, 990, 1009, 1034, 1109, 1116, 1141, 1154, 1164, 1198, 1221, 1242, 1298, 1304, 1308, 1354, 1367, 1380, 1388, 1404, 1408, 1419, 1428, 1488, 1496, 1497, 1501, 1505, 1513, 1522, 2977, 2996, 3011, 3012, 3024, 3037, 3044, 3104, 3107, 3111, 3114, 3116, 3122, 3127
Zero-point energy: 550 kJ/mol
Entropy at 298.15 K (vibrations below 60 cm^-1 counted as 60): 430.7 J/(mol K)
Rotational constants (GHz): 2.033, 0.444, 0.396

24
CC(C)[C@H]1CN(Br)CCO1 C7H14BrNO
C 1.58 -0.57 1.60
C 1.45 0.52 0.55
C 1.47 1.90 1.20
C 0.20 0.37 -0.31
C 0.18 -0.90 -1.15
N -1.04 -0.88 -1.95
Br -1.08 -2.46 -3.01
C -2.20 -0.89 -1.06
C -2.13 0.37 -0.22
O -0.94 0.41 0.54
H 2.47 -0.41 2.20
H 0.72 -0.56 2.27
H 1.65 -1.57 1.16
H 2.30 0.45 -0.14
H 0.64 2.00 1.89
H 1.40 2.69 0.45
H 2.40 2.04 1.76
H 0.14 1.23 -1.00
H 0.22 -1.78 -0.49
H 1.04 -0.92 -1.81
H -2.20 -1.78 -0.41
H -3.11 -0.90 -1.67
H -2.19 1.25 -0.87
H -2.96 0.39 0.48

### CCNC(=O)c1cccc(C(C)=O)c1, C11H13NO2

Frequencies (harmonic, cm-1): 36, 44, 62, 83, 109, 145, 172, 181, 212, 242, 308, 329, 351, 406, 422, 434, 453, 493, 524, 595, 612, 669, 701, 743, 762, 801, 829, 892, 916, 944, 956, 984, 1012, 1016, 1048, 1064, 1102, 1113, 1121, 1171, 1182, 1188, 1273, 1314, 1316, 1347, 1348, 1393, 1397, 1418, 1463, 1478, 1485, 1488, 1500, 1513, 1514, 1564, 1633, 1648, 1730, 1746, 3044, 3047, 3071, 3113, 3118, 3127, 3142, 3168, 3192, 3194, 3206, 3215, 3660
Zero-point energy: 582 kJ/mol
Entropy at 298.15 K (vibrations below 60 cm^-1 counted as 60): 493.6 J/(mol K)
Rotational constants (GHz): 1.328, 0.357, 0.292

27
CCNC(=O)c1cccc(C(C)=O)c1 C11H13NO2
C -1.06 -1.71 -4.00
C -1.87 -0.77 -3.13
N -1.23 -0.49 -1.85
C -0.21 0.40 -1.77
O 0.18 1.04 -2.74
C 0.42 0.57 -0.42
C 1.70 1.13 -0.38
C 2.34 1.32 0.84
C 1.70 0.96 2.02
C 0.42 0.40 1.99
C -0.31 0.01 3.23
C 0.34 0.28 4.57
O -1.40 -0.52 3.16
C -0.21 0.21 0.76
H -1.57 -1.88 -4.95
H -0.08 -1.28 -4.20
H -0.92 -2.67 -3.51
H -2.85 -1.18 -2.92
H -2.00 0.19 -3.64
H -1.40 -1.10 -1.08
H 2.16 1.42 -1.31
H 3.33 1.75 0.87
H 2.21 1.12 2.97
H -0.34 -0.03 5.36
H 1.28 -0.28 4.65
H 0.57 1.34 4.68
H -1.21 -0.20 0.78

### O=Cc1nc(F)c[nH]1, C4H3FN2O

Frequencies (harmonic, cm-1): 119, 182, 275, 352, 403, 529, 625, 672, 702, 711, 760, 784, 1009, 1011, 1035, 1105, 1267, 1344, 1367, 1414, 1496, 1550, 1608, 1736, 3020, 3301, 3649
Zero-point energy: 192 kJ/mol
Entropy at 298.15 K (vibrations below 60 cm^-1 counted as 60): 334.3 J/(mol K)
Rotational constants (GHz): 7.186, 1.314, 1.111

11
O=Cc1nc(F)c[nH]1 C4H3FN2O
O 2.12 -0.16 -1.80
C 1.03 -0.67 -1.63
C 0.18 -0.30 -0.51
N -1.02 -0.81 -0.24
C -1.40 -0.16 0.87
F -2.57 -0.41 1.43
C -0.47 0.75 1.30
N 0.54 0.64 0.39
H 0.63 -1.45 -2.30
H -0.45 1.43 2.14
H 1.41 1.14 0.36

### CS[C@H]1CC[C@H](NC(C)=O)C1=O, C8H13NO2S

Frequencies (harmonic, cm-1): 31, 45, 69, 79, 86, 124, 155, 168, 179, 244, 263, 301, 360, 397, 482, 496, 560, 586, 640, 659, 718, 734, 751, 841, 873, 928, 957, 984, 987, 1006, 1017, 1026, 1061, 1092, 1135, 1166, 1207, 1219, 1224, 1262, 1289, 1318, 1322, 1343, 1360, 1393, 1409, 1472, 1482, 1493, 1493, 1496, 1512, 1543, 1745, 1789, 3014, 3048, 3051, 3058, 3059, 3074, 3130, 3141, 3145, 3145, 3148, 3155, 3607
Zero-point energy: 540 kJ/mol
Entropy at 298.15 K (vibrations below 60 cm^-1 counted as 60): 488.5 J/(mol K)
Rotational constants (GHz): 1.775, 0.418, 0.374

25
CS[C@H]1CC[C@H](NC(C)=O)C1=O C8H13NO2S
C -2.28 2.63 2.03
S -1.91 0.91 2.42
C -0.21 0.81 1.81
C 0.39 -0.57 2.15
C 1.07 -1.05 0.86
C 0.11 -0.53 -0.22
N 0.60 -0.47 -1.57
C 0.70 -1.60 -2.32
C 1.08 -1.40 -3.76
O 0.51 -2.70 -1.84
C -0.19 0.86 0.30
O -0.31 1.84 -0.39
H -2.20 2.82 0.97
H -3.31 2.80 2.35
H -1.63 3.30 2.58
H 0.37 1.64 2.21
H -0.40 -1.26 2.43
H 1.08 -0.51 2.99
H 1.20 -2.12 0.81
H 2.04 -0.57 0.73
H -0.81 -1.13 -0.17
H 0.58 0.44 -2.01
H 2.02 -1.90 -3.94
H 0.32 -1.87 -4.39
H 1.17 -0.35 -4.03